**Calculated bond dissociation enthalpy by substituent (isolated molecules, 298.15 K, from a machine-learned potential, ±2 kJ/mol)**

substituent	molecule	product	bond dissociation enthalpy (kJ/mol)
dimethylamino	CN(C)c1ccc(C2CC2)cc1	CN(C)c1c[c]c(C2CC2)cc1 + [H]	467.0
isopropyl	CC(C)c1ccc(C2CC2)cc1	CC(C)c1c[c]c(C2CC2)cc1 + [H]	467.7
methylthio	CSc1ccc(C2CC2)cc1	CSc1c[c]c(C2CC2)cc1 + [H]	467.9
ethyl	CCc1ccc(C2CC2)cc1	CCc1c[c]c(C2CC2)cc1 + [H]	468.0
acetamido	CC(=O)Nc1ccc(C2CC2)cc1	CC(=O)Nc1c[c]c(C2CC2)cc1 + [H]	468.4
methoxy	(4-methoxyphenyl)cyclopropane (COc1ccc(C2CC2)cc1)	COc1c[c]c(C2CC2)cc1 + [H]	468.5
phenyl	c1ccc(-c2ccc(C3CC3)cc2)cc1	[c]1cc(-c2ccccc2)ccc1C1CC1 + [H]	468.5
H	cyclopropylbenzene (c1ccc(C2CC2)cc1)	[c]1ccccc1C1CC1 + [H]	468.6
mercapto	Sc1ccc(C2CC2)cc1	Sc1c[c]c(C2CC2)cc1 + [H]	468.7
acetyl	CC(=O)c1ccc(C2CC2)cc1	CC(=O)c1c[c]c(C2CC2)cc1 + [H]	468.7
hydroxy	Oc1ccc(C2CC2)cc1	Oc1c[c]c(C2CC2)cc1 + [H]	469.0
vinyl	C=Cc1ccc(C2CC2)cc1	C=Cc1c[c]c(C2CC2)cc1 + [H]	469.0
ethynyl	C#Cc1ccc(C2CC2)cc1	C#Cc1c[c]c(C2CC2)cc1 + [H]	469.7
chloro	(4-chlorophenyl)cyclopropane (Clc1ccc(C2CC2)cc1)	Clc1c[c]c(C2CC2)cc1 + [H]	469.7
methoxycarbonyl	COC(=O)c1ccc(C2CC2)cc1	COC(=O)c1c[c]c(C2CC2)cc1 + [H]	469.8
fluoro	(4-fluorophenyl)cyclopropane (Fc1ccc(C2CC2)cc1)	Fc1c[c]c(C2CC2)cc1 + [H]	470.1
formyl	O=Cc1ccc(C2CC2)cc1	O=Cc1c[c]c(C2CC2)cc1 + [H]	470.4
methylsulfonyl	CS(=O)(=O)c1ccc(C2CC2)cc1	CS(=O)(=O)c1c[c]c(C2CC2)cc1 + [H]	470.7
amino	(4-aminophenyl)cyclopropane (Nc1ccc(C2CC2)cc1)	Nc1c[c]c(C2CC2)cc1 + [H]	470.8
nitro	(4-nitrophenyl)cyclopropane (O=[N+]([O-])c1ccc(C2CC2)cc1)	O=[N+]([O-])c1c[c]c(C2CC2)cc1 + [H]	471.9

substituent	molecule	product	bond dissociation enthalpy (kJ/mol)
isopropyl	CC(C)N1CCN(c2ccccc2)CC1	CC(C)N1C[CH]N(c2ccccc2)CC1 + [H]	356.9
amino	NN1CCN(c2ccccc2)CC1	NN1C[CH]N(c2ccccc2)CC1 + [H]	373.6
vinyl	C=CN1CCN(c2ccccc2)CC1	C=CN1C[CH]N(c2ccccc2)CC1 + [H]	374.6
bromo	BrN1CCN(c2ccccc2)CC1	BrN1C[CH]N(c2ccccc2)CC1 + [H]	380.7
chloro	ClN1CCN(c2ccccc2)CC1	ClN1C[CH]N(c2ccccc2)CC1 + [H]	381.3
fluoro	FN1CCN(c2ccccc2)CC1	FN1C[CH]N(c2ccccc2)CC1 + [H]	381.6
carbamoyl	NC(=O)N1CCN(c2ccccc2)CC1	NC(=O)N1C[CH]N(c2ccccc2)CC1 + [H]	381.7
methoxy	CON1CCN(c2ccccc2)CC1	CON1C[CH]N(c2ccccc2)CC1 + [H]	381.8
acetoxy	CC(=O)ON1CCN(c2ccccc2)CC1	CC(=O)ON1C[CH]N(c2ccccc2)CC1 + [H]	382.0
acetyl	CC(=O)N1CCN(c2ccccc2)CC1	CC(=O)N1C[CH]N(c2ccccc2)CC1 + [H]	382.1
acetamido	CC(=O)NN1CCN(c2ccccc2)CC1	CC(=O)NN1C[CH]N(c2ccccc2)CC1 + [H]	382.1
mercapto	SN1CCN(c2ccccc2)CC1	SN1C[CH]N(c2ccccc2)CC1 + [H]	382.3
hydroxymethyl	OCN1CCN(c2ccccc2)CC1	OCN1C[CH]N(c2ccccc2)CC1 + [H]	382.9
dimethylamino	CN(C)N1CCN(c2ccccc2)CC1	CN(C)N1C[CH]N(c2ccccc2)CC1 + [H]	383.8
cyano	N#CN1CCN(c2ccccc2)CC1	N#CN1C[CH]N(c2ccccc2)CC1 + [H]	384.2
nitro	O=[N+]([O-])N1CCN(c2ccccc2)CC1	O=[N+]([O-])N1C[CH]N(c2ccccc2)CC1 + [H]	384.9
tert-butyl	CC(C)(C)N1CCN(c2ccccc2)CC1	CC(C)(C)N1C[CH]N(c2ccccc2)CC1 + [H]	388.5
aminomethyl	NCN1CCN(c2ccccc2)CC1	NCN1C[CH]N(c2ccccc2)CC1 + [H]	390.6
ethynyl	C#CN1CCN(c2ccccc2)CC1	C#CN1C[CH]N(c2ccccc2)CC1 + [H]	394.1
ethyl	CCN1CCN(c2ccccc2)CC1	CCN1C[CH]N(c2ccccc2)CC1 + [H]	394.9

substituent	molecule	product	bond dissociation enthalpy (kJ/mol)
methoxy	COCN(C)C(=O)CO	COCN(C)[C]=O + [CH2]O	352.4
dimethylamino	CN(C)CN(C)C(=O)CO	CN(C)CN(C)[C]=O + [CH2]O	353.2
H	CN(C)C(=O)CO	CN(C)[C]=O + [CH2]O	354.0
ethyl	CCCN(C)C(=O)CO	CCCN(C)[C]=O + [CH2]O	354.6
methyl	CCN(C)C(=O)CO	CCN(C)[C]=O + [CH2]O	355.0
tert-butyl	CN(CC(C)(C)C)C(=O)CO	CN([C]=O)CC(C)(C)C + [CH2]O	355.2
phenyl	CN(Cc1ccccc1)C(=O)CO	CN([C]=O)Cc1ccccc1 + [CH2]O	355.2
ethynyl	C#CCN(C)C(=O)CO	C#CCN(C)[C]=O + [CH2]O	355.3
vinyl	C=CCN(C)C(=O)CO	C=CCN(C)[C]=O + [CH2]O	356.2
aminomethyl	CN(CCN)C(=O)CO	CN([C]=O)CCN + [CH2]O	356.5
benzyl	CN(CCc1ccccc1)C(=O)CO	CN([C]=O)CCc1ccccc1 + [CH2]O	357.1
cyano	CN(CC#N)C(=O)CO	CN([C]=O)CC#N + [CH2]O	357.2
trifluoromethyl	CN(CC(F)(F)F)C(=O)CO	CN([C]=O)CC(F)(F)F + [CH2]O	357.3
hydroxymethyl	CN(CCO)C(=O)CO	CN([C]=O)CCO + [CH2]O	358.0
hydroxy	CN(CO)C(=O)CO	CN([C]=O)CO + [CH2]O	359.1
methylsulfonyl	CN(CS(C)(=O)=O)C(=O)CO	CN([C]=O)CS(C)(=O)=O + [CH2]O	359.1
formyl	CN(CC=O)C(=O)CO	CN([C]=O)CC=O + [CH2]O	359.4
carboxy	CN(CC(=O)O)C(=O)CO	CN([C]=O)CC(=O)O + [CH2]O	359.9
nitro	CN(C[N+](=O)[O-])C(=O)CO	CN([C]=O)C[N+](=O)[O-] + [CH2]O	360.0
acetamido	CC(=O)NCN(C)C(=O)CO	CC(=O)NCN(C)[C]=O + [CH2]O	360.4